Vibrations (calculated, gas phase, harmonic)

**CC1(OC(F)(F)F)CC1, C5H7F3O**

Harmonic vibrations (cm^-1): 33, 111, 180, 249, 307, 319, 330, 409, 454, 490, 567, 636, 691, 754, 773, 866, 891, 948, 979, 1016, 1046, 1063, 1083, 1147, 1190, 1200, 1251, 1294, 1321, 1372, 1435, 1463, 1495, 1505, 1524, 3051, 3134, 3135, 3155, 3158, 3247, 3258
Zero-point energy: 314 kJ/mol
Entropy at 298.15 K (vibrations below 60 cm^-1 counted as 60): 378.5 J/(mol K)
Rotational constants (GHz): 2.934, 1.237, 1.121

**C[C@@]1(OC(F)(F)F)C[C@H]2C[C@H]21, C7H9F3O**

Harmonic vibrations (cm^-1): 62, 97, 143, 197, 249, 270, 316, 349, 390, 419, 460, 509, 578, 633, 667, 712, 765, 795, 845, 859, 904, 936, 963, 991, 997, 1013, 1050, 1065, 1086, 1139, 1174, 1187, 1200, 1212, 1240, 1262, 1296, 1317, 1326, 1373, 1424, 1482, 1495, 1504, 1510, 3056, 3064, 3125, 3138, 3143, 3148, 3214, 3219, 3230
Zero-point energy: 406 kJ/mol
Entropy at 298.15 K (vibrations below 60 cm^-1 counted as 60): 404.8 J/(mol K)
Rotational constants (GHz): 2.276, 0.760, 0.732

**C[C@@]1(OC(F)(F)F)OC[C@@]2(C#N)CC[C@H]21, C9H10F3NO2**

Harmonic vibrations (cm^-1): 44, 46, 77, 123, 134, 169, 192, 228, 244, 302, 331, 340, 359, 376, 457, 496, 540, 544, 558, 604, 623, 656, 677, 716, 756, 813, 836, 870, 910, 949, 961, 976, 985, 1020, 1053, 1091, 1112, 1145, 1158, 1174, 1203, 1219, 1235, 1253, 1256, 1270, 1280, 1296, 1300, 1316, 1367, 1400, 1432, 1479, 1493, 1501, 1510, 1520, 2286, 3068, 3074, 3081, 3093, 3137, 3139, 3146, 3157, 3164, 3164
Zero-point energy: 493 kJ/mol
Entropy at 298.15 K (vibrations below 60 cm^-1 counted as 60): 478.1 J/(mol K)
Rotational constants (GHz): 1.043, 0.465, 0.387

**C[C@@]1(OC(F)(F)F)OC[C@]2(C#N)CC[C@@H]21, C9H10F3NO2**

Harmonic vibrations (cm^-1): 46, 55, 69, 134, 148, 166, 196, 232, 259, 296, 327, 352, 356, 408, 466, 507, 533, 554, 569, 584, 630, 647, 692, 717, 762, 795, 853, 885, 911, 940, 964, 984, 988, 1026, 1046, 1082, 1092, 1145, 1163, 1175, 1206, 1222, 1228, 1243, 1254, 1268, 1285, 1288, 1305, 1323, 1379, 1388, 1431, 1479, 1492, 1498, 1510, 1524, 2284, 3058, 3069, 3090, 3091, 3119, 3147, 3151, 3156, 3163, 3164
Zero-point energy: 494 kJ/mol
Entropy at 298.15 K (vibrations below 60 cm^-1 counted as 60): 475.8 J/(mol K)
Rotational constants (GHz): 1.307, 0.403, 0.388

**C[C@@]1(OC(F)(F)F)OC[C@]2(C#N)CC[C@H]21, C9H10F3NO2**

Harmonic vibrations (cm^-1): 56, 72, 95, 130, 154, 172, 223, 239, 270, 295, 328, 336, 349, 411, 454, 481, 533, 546, 572, 596, 641, 653, 711, 721, 748, 788, 850, 859, 874, 912, 953, 985, 1000, 1017, 1044, 1071, 1102, 1143, 1165, 1178, 1196, 1204, 1207, 1237, 1250, 1254, 1266, 1297, 1335, 1342, 1363, 1426, 1455, 1489, 1498, 1508, 1511, 1523, 2280, 3040, 3058, 3069, 3092, 3093, 3151, 3158, 3160, 3163, 3170
Zero-point energy: 494 kJ/mol
Entropy at 298.15 K (vibrations below 60 cm^-1 counted as 60): 471.0 J/(mol K)
Rotational constants (GHz): 1.296, 0.387, 0.373

**C[C@@]1(OC(F)(F)F)OCCS1, C5H7F3O2S**

Harmonic vibrations (cm^-1): 56, 70, 110, 172, 237, 246, 276, 327, 336, 373, 451, 509, 536, 572, 601, 639, 669, 725, 754, 811, 894, 913, 971, 979, 1040, 1082, 1128, 1150, 1195, 1202, 1225, 1252, 1272, 1300, 1315, 1393, 1427, 1489, 1491, 1503, 1516, 3062, 3071, 3080, 3138, 3149, 3160, 3168
Zero-point energy: 335 kJ/mol
Entropy at 298.15 K (vibrations below 60 cm^-1 counted as 60): 420.5 J/(mol K)
Rotational constants (GHz): 1.817, 0.674, 0.637